Bond lengths and angles, computed (isolated molecules, atoms numbered as in the SMILES, hydrogens last)

C#C[C@H]1C[C@@H]1C[C@H]1OCO[C@@H]1C

bond: length (Å)
C1#C2: 1.206
C2-C3: 1.437
C3-C4: 1.514
C4-C5: 1.495
C5-C6: 1.505
C6-C7: 1.513
C7-O8: 1.422
O8-C9: 1.400
C9-O10: 1.406
O10-C11: 1.432
C11-C12: 1.513
C5-C3: 1.514
C11-C7: 1.542

angle: value (degrees)
C1-C2-C3: 178.8
C2-C3-C4: 119.6
C2-C3-C5: 119.3
C4-C3-C5: 59.2
C3-C4-C5: 60.4
C4-C5-C6: 120.6
C4-C5-C3: 60.4
C6-C5-C3: 118.5
C5-C6-C7: 112.0
C6-C7-O8: 109.3
C6-C7-C11: 115.2
O8-C7-C11: 103.8
C7-O8-C9: 103.6
O8-C9-O10: 106.3

C#C[C@H]1C[C@H]1N(C)CS(C)(=O)=O

bond: length (Å)
C1#C2: 1.206
C2-C3: 1.437
C3-C4: 1.515
C4-C5: 1.492
C5-N6: 1.428
N6-C7: 1.459
N6-C8: 1.440
C8-S9: 1.793
S9-C10: 1.765
S9=O11: 1.435
S9=O12: 1.435
C5-C3: 1.514

angle: value (degrees)
C1-C2-C3: 179.4
C2-C3-C4: 119.0
C2-C3-C5: 119.4
C4-C3-C5: 59.0
C3-C4-C5: 60.4
C4-C5-N6: 118.3
C4-C5-C3: 60.5
N6-C5-C3: 117.3
C5-N6-C7: 111.6
C5-N6-C8: 112.9
C7-N6-C8: 113.5
N6-C8-S9: 111.7
C8-S9-C10: 103.1
C8-S9-O11: 108.8

C#C[C@H]1C[C@H]1NS(=O)(=O)[C@H]1CC[C@H](O)[C@@]2(OC)c3nnsc3[C@H]12

bond: length (Å)
C1#C2: 1.206
C2-C3: 1.436
C3-C4: 1.518
C4-C5: 1.488
C5-N6: 1.439
N6-S7: 1.646
S7=O8: 1.431
S7=O9: 1.429
S7-C10: 1.778
C10-C11: 1.551
C11-C12: 1.546
C12-C13: 1.549
C13-O14: 1.406
C13-C15: 1.514
C15-O16: 1.413
O16-C17: 1.420
C15-C18: 1.527
C18:N19: 1.356
N19:N20: 1.285
N20:S21: 1.737
S21:C22: 1.673
C22-C23: 1.525
C5-C3: 1.519
C23-C10: 1.504
C23-C15: 1.576
C22:C18: 1.371

angle: value (degrees)
C1-C2-C3: 178.4
C2-C3-C4: 117.6
C2-C3-C5: 120.4
C4-C3-C5: 58.7
C3-C4-C5: 60.7
C4-C5-N6: 118.7
C4-C5-C3: 60.6
N6-C5-C3: 120.5
C5-N6-S7: 119.2
N6-S7-O8: 105.3
N6-S7-O9: 109.4
N6-S7-C10: 104.5
O8-S7-O9: 121.3
O8-S7-C10: 108.0

C#C[C@H]1C[C@H]1NS(=O)(=O)[C@@H]1CC[C@@H](O)[C@]2(OC)c3nnsc3[C@@H]12

bond: length (Å)
C1#C2: 1.206
C2-C3: 1.437
C3-C4: 1.513
C4-C5: 1.492
C5-N6: 1.435
N6-S7: 1.649
S7=O8: 1.431
S7=O9: 1.431
S7-C10: 1.772
C10-C11: 1.542
C11-C12: 1.547
C12-C13: 1.546
C13-O14: 1.415
C13-C15: 1.512
C15-O16: 1.413
O16-C17: 1.425
C15-C18: 1.531
C18:N19: 1.355
N19:N20: 1.289
N20:S21: 1.727
S21:C22: 1.671
C22-C23: 1.522
C5-C3: 1.517
C23-C10: 1.507
C23-C15: 1.569
C22:C18: 1.369

angle: value (degrees)
C1-C2-C3: 178.6
C2-C3-C4: 119.0
C2-C3-C5: 121.1
C4-C3-C5: 59.0
C3-C4-C5: 60.6
C4-C5-N6: 117.0
C4-C5-C3: 60.4
N6-C5-C3: 119.2
C5-N6-S7: 118.3
N6-S7-O8: 105.6
N6-S7-O9: 109.7
N6-S7-C10: 103.6
O8-S7-O9: 120.7
O8-S7-C10: 109.3

C#C[C@H]1C[C@@H]1S(=O)(=O)c1ccccn1

bond: length (Å)
C1#C2: 1.206
C2-C3: 1.438
C3-C4: 1.506
C4-C5: 1.499
C5-S6: 1.750
S6=O7: 1.429
S6=O8: 1.437
S6-C9: 1.781
C9:C10: 1.386
C10:C11: 1.391
C11:C12: 1.387
C12:C13: 1.392
C13:N14: 1.333
C5-C3: 1.512
N14:C9: 1.329

angle: value (degrees)
C1-C2-C3: 179.5
C2-C3-C4: 120.2
C2-C3-C5: 117.9
C4-C3-C5: 59.6
C3-C4-C5: 60.4
C4-C5-S6: 116.6
C4-C5-C3: 60.0
S6-C5-C3: 117.5
C5-S6-O7: 108.7
C5-S6-O8: 108.2
C5-S6-C9: 102.5
O7-S6-O8: 120.3
O7-S6-C9: 108.7
O8-S6-C9: 107.0

C#C[C@H]1C[C@]2(C#C)CCN[C@@H]2S1

bond: length (Å)
C1#C2: 1.205
C2-C3: 1.453
C3-C4: 1.529
C4-C5: 1.539
C5-C6: 1.461
C6#C7: 1.206
C5-C8: 1.548
C8-C9: 1.518
C9-N10: 1.459
N10-C11: 1.456
C11-S12: 1.808
S12-C3: 1.824
C11-C5: 1.574

angle: value (degrees)
C1-C2-C3: 179.2
C2-C3-C4: 113.8
C2-C3-S12: 111.7
C4-C3-S12: 103.2
C3-C4-C5: 106.8
C4-C5-C6: 111.3
C4-C5-C8: 112.6
C4-C5-C11: 108.1
C6-C5-C8: 110.6
C6-C5-C11: 110.6
C8-C5-C11: 103.3
C5-C6-C7: 179.5
C5-C8-C9: 103.5
C8-C9-N10: 100.6